A relaxed molecule, computed positions (Å). Atoms in the order of the SMILES, hydrogens last

# O=[N+]([O-])c1ccc(C[SiH2]c2ccc(Cl)cc2)cc1

atom x y z
O1 1.190 1.881 -4.234
N2 0.513 0.862 -4.230
O3 0.411 0.091 -5.173
C4 -0.231 0.545 -3.008
C5 -0.154 1.412 -1.930
C6 -0.865 1.105 -0.780
C7 -1.649 -0.050 -0.701
C8 -2.366 -0.402 0.565
Si9 -1.295 -1.511 1.652
C10 0.336 -0.683 1.988
C11 1.381 -0.748 1.058
C12 2.578 -0.077 1.265
C13 2.738 0.674 2.423
Cl14 4.225 1.514 2.693
C15 1.726 0.757 3.371
C16 0.534 0.079 3.145
C17 -1.695 -0.904 -1.808
C18 -0.992 -0.614 -2.968
H19 0.450 2.303 -2.002
H20 -0.812 1.769 0.072
H21 -2.614 0.500 1.128
H22 -3.300 -0.924 0.349
H23 -1.993 -1.764 2.931
H24 -1.070 -2.781 0.931
H25 1.263 -1.329 0.152
H26 3.381 -0.130 0.544
H27 1.876 1.344 4.266
H28 -0.248 0.145 3.891
H29 -2.292 -1.805 -1.761
H30 -1.026 -1.260 -3.830

Bonds of each atom but hydrogen, with their lengths:
O1: N2 1.223
N2: O1 1.223, O3 1.222, C4 1.465
O3: N2 1.222
C4: N2 1.465, C5 1.386, C18 1.387
C5: C4 1.386, C6 1.386, H19 1.079
C6: C5 1.386, C7 1.398, H20 1.081
C7: C6 1.398, C8 1.497, C17 1.399
C8: C7 1.497, Si9 1.886, H21 1.092, H22 1.092
Si9: C8 1.886, C10 1.860, H23 1.479, H24 1.478
C10: Si9 1.860, C11 1.400, C16 1.399
C11: C10 1.400, C12 1.388, H25 1.083
C12: C11 1.388, C13 1.389, H26 1.080
C13: C12 1.389, Cl14 1.729, C15 1.389
Cl14: C13 1.729
C15: C13 1.389, C16 1.390, H27 1.081
C16: C10 1.399, C15 1.390, H28 1.083
C17: C7 1.399, C18 1.387, H29 1.082
C18: C4 1.387, C17 1.387, H30 1.078